**Computed electron affinities of radicals (gas phase, 298.15 K, ±2 kJ/mol)**

radical: anion, electron affinity (kJ/mol)
- N#C[C](N)CB(O)O: N#C[C-](N)CB(O)O, 121.8
- [CH2]C(=O)N1CCOC1: [CH2-]C(=O)N1CCOC1, 169.5
- N#CC([NH])CB(O)O: N#CC([NH-])CB(O)O, 178.4
- [CH2]C(=O)c1ccc2ccc(C(=O)OC)cc2n1: [CH2-]C(=O)c1ccc2ccc(C(=O)OC)cc2n1, 218.0
- N#Cc1ccc(C2C=C([CH]C(=O)O)C2)cc1: N#Cc1ccc(C2C=C([CH-]C(=O)O)C2)cc1, 224.7
- [CH2]S(=O)(=O)N1CC(SC)CC1=O: [CH2-]S(=O)(=O)N1CC(SC)CC1=O, 255.3
- CSC1[CH]C(=O)N(S(C)(=O)=O)C1: CSC1[CH-]C(=O)N(S(C)(=O)=O)C1, 256.4
- C=CC(C[O])NC(=O)c1ccccc1: C=CC(C[O-])NC(=O)c1ccccc1, 268.1
- C=CC(CO)[N]C(=O)c1ccccc1: C=CC(CO)[N-]C(=O)c1ccccc1, 326.8
- N#CC(N)CB([O])O: N#CC(N)CB([O-])O, 328.2
- N#Cc1ccc(C2C=C(CC([O])=O)C2)cc1: N#Cc1ccc(C2C=C(CC(=O)[O-])C2)cc1, 383.7